## Isomers (computed, gas phase, 298.15 K, machine-learned potential, ±1.2 kJ/mol)

### C6H12N2O2S

| isomer | enthalpy above the lowest of these (kJ/mol) |
| --- | --- |
| CS/C=N/OC(=O)CN(C)C | 0 |
| CS/C=N\OC(=O)CN(C)C | 2 |

### C14H21N3O3

| isomer | enthalpy above the lowest of these (kJ/mol) |
| --- | --- |
| C#CON[C@@H]1C[C@@H]2[C@@H](N)NCC[C@]23CC[C@H](C(=O)O)[C@@H]13 | 120 |
| C#CON[C@@H]1C[C@@H]2[C@@H](N)NCC[C@]23CC[C@@H](C(=O)O)[C@H]13 | 0 |
| C#CON[C@@H]1C[C@@H]2[C@H](N)NCC[C@]23CC[C@H](C(=O)O)[C@H]13 | 17 |
| C#CON[C@@H]1C[C@@H]2[C@H](N)NCC[C@@]23CC[C@H](C(=O)O)[C@H]13 | 33 |

### C4H3BrN2O2

| isomer | enthalpy above the lowest of these (kJ/mol) |
| --- | --- |
| NC(=O)c1cc(Br)on1 | 154 |
| NC(=O)c1cc(Br)no1 | 156 |
| O=C(O)c1nc(Br)c[nH]1 | 0 |

### C11H19N5O2

| isomer | enthalpy above the lowest of these (kJ/mol) |
| --- | --- |
| C=C[C@@H]1C[C@](Nc2n[nH]c(C)n2)(OC)CO[C@H]1N | 0 |
| C=C[C@@H]1C[C@@](Nc2n[nH]c(C)n2)(OC)CO[C@@H]1N | 7 |